## Bond dissociation enthalpies of C#Cc1ccc(CN)nn1 (computed, gas phase, 298.15 K, from a machine-learned potential, ±2 kJ/mol)

bond	radicals formed	bond dissociation enthalpy (kJ/mol)
C-N	C#Cc1ccc([CH2])nn1 + amino radical ([NH2])	313.1
C-H	C#Cc1ccc([CH]N)nn1 + hydrogen atom ([H])	315.5
C-C	C#Cc1cc[c]nn1 + [CH2]N	396.4
N-H	C#Cc1ccc(C[NH])nn1 + hydrogen atom ([H])	416.9
C-H	C#Cc1c[c]c(CN)nn1 + hydrogen atom ([H])	466.0
C-H	C#Cc1[c]cc(CN)nn1 + hydrogen atom ([H])	467.9
C-H	[C]#Cc1ccc(CN)nn1 + hydrogen atom ([H])	559.2
C-C	[C]#C + NCc1cc[c]nn1	560.8